Geometry and vibrations of C#CN1C[C@@H](N)[C@H](C(=O)c2nnno2)[C@@H]2[C@H]1N2C(C)=O, C11H12N6O3 (computed, gas phase, Å, at the energy minimum)

Frequencies (harmonic, cm-1): 28, 30, 52, 57, 72, 88, 97, 104, 128, 153, 166, 207, 213, 225, 256, 285, 309, 362, 374, 391, 442, 458, 472, 475, 508, 537, 578, 608, 623, 646, 664, 678, 695, 714, 774, 790, 832, 849, 867, 898, 938, 971, 973, 1013, 1021, 1036, 1054, 1065, 1079, 1110, 1120, 1124, 1138, 1153, 1197, 1206, 1218, 1254, 1281, 1299, 1331, 1336, 1363, 1394, 1398, 1406, 1414, 1423, 1427, 1474, 1478, 1487, 1505, 1558, 1660, 1773, 1779, 2192, 3002, 3047, 3055, 3074, 3103, 3128, 3163, 3170, 3171, 3470, 3495, 3590
Zero-point energy: 6.498 eV
Entropy at 298.15 K (vibrations below 60 cm^-1 counted as 60): 589.7 J/(mol K)
Rotational constants (GHz): 0.619, 0.209, 0.176

32
C#CN1C[C@@H](N)[C@H](C(=O)c2nnno2)[C@@H]2[C@H]1N2C(C)=O
O 1.0209 -0.6894 -2.9860
C -3.4808 -0.9452 2.5806
C 0.4472 -1.0076 -0.1933
N 3.1926 3.1478 -2.7120
H -0.3987 -2.2961 3.3167
C 0.4967 0.3407 -0.8849
O 2.2422 -2.3728 1.5024
C 1.1601 0.2440 -2.2360
H -1.7254 2.6047 -1.8863
H -1.1527 1.3856 0.9923
N -1.9117 -0.5584 0.5969
N 2.4348 2.3623 -1.8721
H 1.0518 1.0446 -0.2620
H -2.6727 1.2954 0.0823
C 2.0158 1.4044 -2.6397
H 1.1299 -3.1528 3.6884
H 1.0181 -1.8076 -0.6481
H -1.4260 0.2441 -1.8168
N 3.2176 2.6920 -3.8761
H 0.9587 -1.4154 3.9967
C -0.7620 -1.3995 0.5706
C 1.2217 -1.9171 1.9585
O 2.4414 1.5081 -3.8851
C -2.7336 -0.7571 1.6525
H -4.1567 -1.1179 3.3795
C 0.6879 -2.2307 3.3265
H -1.0125 -2.4507 0.6370
N 0.4511 -0.9619 1.2623
C -1.6933 0.8377 0.2116
C -0.9196 0.8944 -1.0987
H -0.3302 2.8572 -1.0688
N -0.8125 2.2174 -1.6889